Calculated geometry and vibrations (gas phase, Å, at the energy minimum):

NC[C@H]1CCC[C@@H](C(=O)O)O1, C7H13NO3

24
NC[C@H]1CCC[C@@H](C(=O)O)O1 C7H13NO3
N -0.243 1.043 -2.900
C 0.816 1.033 -1.899
C 0.540 -0.028 -0.862
C 1.678 -0.220 0.123
C 1.283 -1.218 1.207
C -0.024 -0.791 1.862
C -1.080 -0.570 0.790
C -2.380 -0.072 1.400
O -2.986 -0.709 2.214
O -2.789 1.130 0.975
O -0.647 0.382 -0.169
H -0.067 1.753 -3.598
H -1.126 1.268 -2.464
H 1.757 0.787 -2.393
H 0.953 1.988 -1.377
H 0.319 -0.973 -1.373
H 2.563 -0.562 -0.415
H 1.916 0.747 0.575
H 2.072 -1.306 1.953
H 1.155 -2.206 0.757
H -0.389 -1.536 2.567
H 0.117 0.146 2.407
H -1.302 -1.520 0.288
H -2.135 1.435 0.329

Harmonic vibrations (cm^-1): 44, 98, 121, 124, 170, 222, 271, 280, 337, 382, 400, 471, 480, 526, 574, 631, 674, 731, 834, 850, 869, 889, 909, 948, 981, 987, 1064, 1070, 1102, 1133, 1141, 1159, 1192, 1214, 1230, 1247, 1285, 1307, 1318, 1338, 1349, 1379, 1390, 1400, 1410, 1417, 1455, 1480, 1489, 1503, 1508, 1656, 1849, 2986, 3004, 3011, 3030, 3036, 3046, 3081, 3091, 3096, 3117, 3515, 3601, 3705
Zero-point energy: 5.654 eV
Entropy at 298.15 K (vibrations below 60 cm^-1 counted as 60): 426.0 J/(mol K)
Rotational constants (GHz): 1.558, 0.829, 0.578

NC[C@H]1CCC[C@@H](C(N)=O)O1, C7H14N2O2

25
NC[C@H]1CCC[C@@H](C(N)=O)O1 C7H14N2O2
N 2.713 -1.286 1.145
C 1.927 -1.469 -0.065
C 1.025 -0.308 -0.441
C 0.286 -0.527 -1.749
C -0.686 0.619 -2.011
C -1.595 0.821 -0.806
C -0.754 0.969 0.455
C -1.654 1.124 1.669
N -1.591 0.121 2.569
O -2.386 2.091 1.773
O 0.101 -0.149 0.634
H 2.104 -0.999 1.901
H 3.382 -0.538 1.018
H 2.605 -1.667 -0.896
H 1.301 -2.355 0.058
H 1.626 0.611 -0.512
H 1.009 -0.617 -2.561
H -0.260 -1.472 -1.684
H -0.120 1.537 -2.193
H -1.277 0.426 -2.906
H -2.251 -0.043 -0.681
H -2.221 1.705 -0.913
H -0.151 1.882 0.389
H -2.175 0.165 3.383
H -0.956 -0.641 2.424

Harmonic vibrations (cm^-1): 43, 95, 119, 124, 165, 225, 260, 273, 288, 330, 375, 392, 472, 478, 522, 547, 595, 627, 731, 820, 853, 867, 888, 906, 951, 964, 988, 1058, 1076, 1099, 1105, 1131, 1140, 1153, 1186, 1227, 1238, 1290, 1308, 1324, 1339, 1375, 1381, 1386, 1393, 1402, 1414, 1433, 1478, 1486, 1490, 1503, 1607, 1669, 1768, 2957, 3003, 3027, 3031, 3042, 3045, 3083, 3090, 3096, 3116, 3502, 3586, 3606, 3750
Zero-point energy: 5.969 eV
Entropy at 298.15 K (vibrations below 60 cm^-1 counted as 60): 434.6 J/(mol K)
Rotational constants (GHz): 1.554, 0.815, 0.576

NC[C@H]1CCC[C@@H](CO)O1, C7H15NO2

25
NC[C@H]1CCC[C@@H](CO)O1 C7H15NO2
N -2.803 -1.550 0.149
C -1.446 -1.855 0.571
C -0.511 -0.667 0.715
C 0.877 -1.078 1.178
C 1.815 0.124 1.205
C 1.782 0.842 -0.140
C 0.349 1.157 -0.529
C 0.230 1.761 -1.908
O -1.114 2.052 -2.236
O -0.440 -0.030 -0.555
H -3.248 -0.930 0.814
H -2.777 -1.055 -0.732
H -1.486 -2.377 1.528
H -1.009 -2.545 -0.153
H -0.939 0.047 1.436
H 1.259 -1.832 0.484
H 0.810 -1.540 2.165
H 2.830 -0.186 1.451
H 1.493 0.815 1.989
H 2.220 0.204 -0.913
H 2.361 1.766 -0.102
H -0.091 1.849 0.203
H 0.671 1.072 -2.635
H 0.778 2.701 -1.946
H -1.612 1.255 -2.040

Harmonic vibrations (cm^-1): 80, 100, 145, 148, 173, 219, 267, 285, 371, 385, 404, 467, 479, 490, 520, 575, 791, 849, 867, 883, 912, 931, 963, 978, 1036, 1076, 1080, 1103, 1117, 1139, 1140, 1162, 1186, 1230, 1234, 1254, 1296, 1308, 1326, 1354, 1376, 1381, 1385, 1398, 1400, 1416, 1425, 1450, 1476, 1484, 1489, 1503, 1507, 1666, 2950, 2976, 3013, 3026, 3030, 3032, 3046, 3081, 3083, 3090, 3096, 3106, 3504, 3590, 3820
Zero-point energy: 6.145 eV
Entropy at 298.15 K (vibrations below 60 cm^-1 counted as 60): 416.4 J/(mol K)
Rotational constants (GHz): 1.504, 1.140, 0.685

NC[C@H]1CCC[C@H](Cc2ccccc2)O1, C13H19NO

34
NC[C@H]1CCC[C@H](Cc2ccccc2)O1 C13H19NO
N -1.529 -1.990 0.714
C -0.433 -2.450 -0.128
C 0.885 -1.986 0.473
C 2.110 -2.431 -0.318
C 2.288 -1.626 -1.603
C 2.240 -0.134 -1.291
C 0.965 0.191 -0.535
C 0.861 1.651 -0.118
C -0.513 1.998 0.387
C -0.915 1.657 1.680
C -2.210 1.923 2.112
C -3.122 2.538 1.259
C -2.730 2.888 -0.028
C -1.434 2.618 -0.457
O 0.893 -0.570 0.665
H -1.471 -0.985 0.830
H -2.421 -2.193 0.285
H -0.425 -3.542 -0.134
H -0.512 -2.126 -1.173
H 0.932 -2.384 1.486
H 2.990 -2.292 0.311
H 2.031 -3.498 -0.536
H 3.232 -1.890 -2.080
H 1.496 -1.870 -2.314
H 3.095 0.149 -0.670
H 2.283 0.456 -2.209
H 0.103 -0.046 -1.174
H 1.616 1.835 0.648
H 1.101 2.274 -0.981
H -0.211 1.170 2.340
H -2.507 1.650 3.115
H -4.127 2.747 1.597
H -3.429 3.372 -0.695
H -1.133 2.895 -1.460

Harmonic vibrations (cm^-1): 26, 46, 62, 103, 125, 198, 215, 227, 270, 276, 309, 340, 376, 412, 428, 451, 484, 522, 550, 596, 628, 649, 712, 764, 785, 824, 852, 857, 866, 882, 892, 922, 934, 954, 987, 993, 1005, 1019, 1023, 1051, 1068, 1078, 1100, 1108, 1116, 1121, 1149, 1172, 1197, 1200, 1208, 1227, 1234, 1247, 1283, 1304, 1314, 1334, 1348, 1361, 1366, 1378, 1388, 1392, 1404, 1416, 1441, 1476, 1482, 1488, 1489, 1506, 1521, 1533, 1631, 1650, 1653, 2970, 2992, 3028, 3035, 3038, 3043, 3060, 3078, 3080, 3082, 3091, 3096, 3166, 3181, 3190, 3200, 3208, 3497, 3591
Zero-point energy: 8.221 eV
Entropy at 298.15 K (vibrations below 60 cm^-1 counted as 60): 485.0 J/(mol K)
Rotational constants (GHz): 1.116, 0.386, 0.328

NC[C@H]1CCC[C@@H](Cc2ccccc2)O1, C13H19NO

34
NC[C@H]1CCC[C@@H](Cc2ccccc2)O1 C13H19NO
N -2.803 1.443 2.369
C -2.979 0.581 1.210
C -1.974 -0.549 1.080
C -2.230 -1.429 -0.132
C -1.124 -2.468 -0.273
C 0.234 -1.776 -0.274
C 0.371 -0.882 0.948
C 1.679 -0.099 0.998
C 1.984 0.686 -0.250
C 2.978 0.256 -1.128
C 3.251 0.954 -2.301
C 2.527 2.099 -2.611
C 1.536 2.541 -1.740
C 1.267 1.841 -0.569
O -0.692 0.062 0.999
H -1.841 1.754 2.402
H -2.962 0.917 3.219
H -2.911 1.196 0.310
H -3.984 0.157 1.236
H -2.005 -1.170 1.989
H -2.259 -0.793 -1.021
H -3.206 -1.908 -0.032
H -1.258 -3.054 -1.182
H -1.177 -3.165 0.568
H 0.338 -1.159 -1.169
H 1.046 -2.507 -0.281
H 0.315 -1.508 1.851
H 2.488 -0.809 1.181
H 1.630 0.567 1.861
H 3.544 -0.636 -0.892
H 4.025 0.603 -2.968
H 2.734 2.644 -3.522
H 0.970 3.432 -1.974
H 0.488 2.180 0.099

Harmonic vibrations (cm^-1): 25, 51, 60, 102, 128, 160, 177, 240, 254, 272, 305, 355, 387, 412, 439, 475, 482, 486, 513, 566, 628, 654, 712, 767, 784, 824, 847, 860, 867, 887, 914, 925, 930, 957, 970, 987, 1004, 1018, 1032, 1051, 1065, 1076, 1088, 1108, 1116, 1138, 1152, 1172, 1187, 1200, 1218, 1229, 1237, 1260, 1293, 1312, 1325, 1336, 1350, 1362, 1374, 1380, 1385, 1394, 1411, 1417, 1424, 1476, 1478, 1484, 1488, 1490, 1503, 1533, 1631, 1654, 1668, 2938, 2954, 3022, 3029, 3035, 3043, 3044, 3078, 3082, 3089, 3091, 3094, 3166, 3180, 3190, 3200, 3207, 3499, 3583
Zero-point energy: 8.210 eV
Entropy at 298.15 K (vibrations below 60 cm^-1 counted as 60): 489.3 J/(mol K)
Rotational constants (GHz): 0.990, 0.369, 0.320

NC[C@H]1CCC[C@H](Cl)O1, C6H12ClNO

21
NC[C@H]1CCC[C@H](Cl)O1 C6H12ClNO
N 1.456 -2.460 1.221
C 1.672 -1.091 0.783
C 0.417 -0.282 0.518
C 0.702 1.146 0.094
C -0.594 1.855 -0.284
C -1.325 1.040 -1.342
C -1.479 -0.406 -0.913
Cl -2.737 -0.511 0.412
O -0.294 -0.987 -0.512
H 0.864 -2.933 0.550
H 0.954 -2.469 2.099
H 2.268 -1.111 -0.132
H 2.261 -0.568 1.539
H -0.214 -0.283 1.415
H 1.206 1.665 0.911
H 1.384 1.130 -0.760
H -0.393 2.858 -0.658
H -1.227 1.957 0.599
H -2.304 1.456 -1.572
H -0.737 1.025 -2.264
H -1.880 -1.031 -1.703

Harmonic vibrations (cm^-1): 85, 116, 150, 204, 242, 289, 344, 359, 399, 467, 506, 522, 590, 732, 792, 855, 877, 894, 933, 952, 965, 1054, 1072, 1099, 1115, 1126, 1161, 1194, 1231, 1238, 1286, 1297, 1326, 1368, 1383, 1386, 1389, 1401, 1410, 1428, 1477, 1484, 1491, 1504, 1671, 3010, 3030, 3038, 3045, 3051, 3085, 3094, 3101, 3114, 3137, 3500, 3583
Zero-point energy: 5.000 eV
Entropy at 298.15 K (vibrations below 60 cm^-1 counted as 60): 390.6 J/(mol K)
Rotational constants (GHz): 1.896, 1.074, 0.804